Calculated conformers of CCS(=O)(=O)c1ccc([C@H](C(=O)c2ccnc(Cl)c2)[N+](=O)[O-])[nH]1 (gas phase, atoms numbered as in the SMILES, hydrogens last, ±0.4 kJ/mol):

conformer: shape | ΔE (kJ/mol)
1: C1-C2-S3-O4 52°; C2-S3-C6-C7 -78°; C8-C9-C10-C11 -134°; C9-C10-C11-O12 -93°; C10-C11-C13-C14 -10° | 0.0
2: C1-C2-S3-O4 51°; C2-S3-C6-C7 -80°; C8-C9-C10-C11 -140°; C9-C10-C11-O12 -50°; C10-C11-C13-C14 -156°; hydrogen bond N23-H···O12 2.23 Å | 0.2
3: C1-C2-S3-O4 176°; C2-S3-C6-C7 80°; C8-C9-C10-C11 -119°; C9-C10-C11-O12 -2°; C10-C11-C13-C14 -8° | 2.1
4: C1-C2-S3-O4 177°; C2-S3-C6-C7 79°; C8-C9-C10-C11 -124°; C9-C10-C11-O12 -2°; C10-C11-C13-C14 169° | 2.1
5: C1-C2-S3-O4 177°; C2-S3-C6-C7 -90°; C8-C9-C10-C11 -138°; C9-C10-C11-O12 -49°; C10-C11-C13-C14 -158°; hydrogen bond N23-H···O12 2.23 Å | 2.2